## Heats of reaction, calculated (isolated molecules, 298.15 K, ±0.4 to 0.7 kcal/mol)

reaction: type; heat of reaction (kcal/mol)
- C=CC1CC(O)C(=O)O1 + [H][H] ⇌ CCC1CC(O)C(=O)O1: hydrogenation of the C=C bond; -32.0
- C=CC1CC(O)C(=O)O1 + Cl ⇌ CC(Cl)C1CC(O)C(=O)O1: addition of hydrogen chloride to the C=C bond; -17.9
- C=CC1CC(O)C(=O)O1 + ClCl ⇌ C=CC1CC(O)(Cl)C(=O)O1 + Cl: chlorination of a saturated carbon; -32.5
- C=CC1CC(O)C(=O)O1 + O ⇌ O=C1OC(CCO)CC1O: addition of water to the C=C bond; -10.6
- C=CC1CC(O)C(=O)O1 + C ⇌ C=C + CC1CC(O)C(=O)O1: exchange of groups with methane; 3.3
- C=CC1CC(O)C(=O)O1 ⇌ C=CC1C=CC(=O)O1 + O: loss of water; 6.8
- C=CC1CC(O)C(=O)O1 + C=CC=C ⇌ O=C1OC(C2CC=CCC2)CC1O: Diels-Alder reaction with 1,3-butadiene; -41.5
- C=CC1CC(O)C(=O)O1 + ClCl ⇌ C=CC1OC(=O)C(O)C1Cl + Cl: chlorination of a saturated carbon; -27.5
- C#CC1CC(C)CS1 + ClCl ⇌ C#CC1CC(CCl)CS1 + Cl: chlorination of a saturated carbon; -27.9
- C#CC1CC(C)CS1 + [H][H] ⇌ C=CC1CC(C)CS1: hydrogenation of the C#C bond to C=C; -42.5
- C#CC1CC(C)CS1 + ClCl ⇌ C#CC1SCC(C)C1Cl + Cl: chlorination of a saturated carbon; -29.9
- C#CC1CC(C)CS1 + OO ⇌ C#CC1CC(C)CS1=O + O: oxidation of the sulfur atom with hydrogen peroxide; -52.1
- C#CC1CC(C)CS1 + C ⇌ C#C + CC1CSC(C)C1: exchange of groups with methane; 4.8
- NNc1cnccc1O + O[N+](=O)[O-] ⇌ NNc1cnc([N+](=O)[O-])cc1O + O: nitration of the aromatic ring with nitric acid; -29.8
- NNc1cnccc1O + ClCl ⇌ NNc1cncc(Cl)c1O + Cl: chlorination of the aromatic ring; -27.5
- NNc1cnccc1O + ClCl ⇌ NNc1cnc(Cl)cc1O + Cl: chlorination of the aromatic ring; -30.7
- NNc1cnccc1O + O[N+](=O)[O-] ⇌ NNc1c(O)ccnc1[N+](=O)[O-] + O: nitration of the aromatic ring with nitric acid; -30.2
- CNC(=O)COO + ClCl ⇌ CNC(=O)C(Cl)OO + Cl: chlorination of a saturated carbon; -29.5
- CNC(=O)COO + O ⇌ CN + O=C(O)COO: hydrolysis of the C(=O)-N bond; 7.5
- CNC(=O)COO + [H][H] ⇌ CNC(=O)CO + O: reduction of the hydroperoxide with hydrogen; -76.6
- CNC(=O)COO + C ⇌ CNC(C)=O + COO: exchange of groups with methane; 5.2
- CNC(=O)COO + C ⇌ CCOO + CNC=O: exchange of groups with methane; 8.1
- CNC(=O)COO + CSC ⇌ CNC(=O)CO + CS(C)=O: oxidation of dimethyl sulfide by the hydroperoxide; -46.1
- CNC(=O)COO + ClCl ⇌ O=C(COO)NCCl + Cl: chlorination of a saturated carbon; -27.1
- CNC(=O)COO ⇌ CNC(=O)C=O + O: loss of water from the hydroperoxide; -56.0
- C#CC=C=CC1CO1 + [H][H] ⇌ C=CC=C=CC1CO1: hydrogenation of the C#C bond to C=C; -43.8
- C#CC=C=CC1CO1 + ClCl ⇌ C#CC=C=CC1(Cl)CO1 + Cl: chlorination of a saturated carbon; -29.1
- C#CC=C=CC1CO1 + O ⇌ C#CC=C=CC(O)CO: opening of the epoxide with water; -22.3
- C#CC=C=CC1CO1 + C ⇌ C#CC + C=C=CC1CO1: exchange of groups with methane; 3.1
- C#CC=C=CC1CO1 + O ⇌ C#CC=CC(O)C1CO1: addition of water to the C=C bond; -23.6
- C#CC=C=CC1CO1 + ClCl ⇌ C#CC=C=CC1OC1Cl + Cl: chlorination of a saturated carbon; -30.3
- C#CC=C=CC1CO1 + C ⇌ C#C + CC=C=CC1CO1: exchange of groups with methane; 6.4
- C#CC=C=CC1CO1 + O ⇌ C#CCC(O)=CC1CO1: addition of water to the C=C bond; -29.4
- C=CCO[N+](=O)[O-] + [H][H] ⇌ CCCO[N+](=O)[O-]: hydrogenation of the C=C bond; -32.0
- C=CCO[N+](=O)[O-] + O ⇌ C=CCO + O[N+](=O)[O-]: hydrolysis of the nitrate; 5.4
- C=CCO[N+](=O)[O-] + C=CC=C ⇌ O=[N+]([O-])OCC1CC=CCC1: Diels-Alder reaction with 1,3-butadiene; -41.3
- C=CCO[N+](=O)[O-] + Cl ⇌ CC(Cl)CO[N+](=O)[O-]: addition of hydrogen chloride to the C=C bond; -17.4
- C=CCO[N+](=O)[O-] + C ⇌ C=CC + CO[N+](=O)[O-]: exchange of groups with methane; 3.4
- C=CCO[N+](=O)[O-] + Br ⇌ CC(Br)CO[N+](=O)[O-]: addition of hydrogen bromide to the C=C bond; -19.4
- C=CCO[N+](=O)[O-] + Br ⇌ O=[N+]([O-])OCCCBr: addition of hydrogen bromide to the C=C bond; -18.2
- C=CCO[N+](=O)[O-] + BrBr ⇌ O=[N+]([O-])OCC(Br)CBr: addition of bromine to the C=C bond; -27.9
- C=C(C=COC)C(C)C + C ⇌ C=CC=COC + CC(C)C: exchange of groups with methane; 3.0
- C=C(C=COC)C(C)C + C=CC=C ⇌ C=C(C(C)C)C1CC=CCC1OC: Diels-Alder reaction with 1,3-butadiene; -33.8
- C=C(C=COC)C(C)C + BrBr ⇌ C=C(C(C)C)C(Br)C(Br)OC: addition of bromine to the C=C bond; -24.8
- C=C(C=COC)C(C)C + ClCl ⇌ C=C(C=COC)C(C)(C)Cl + Cl: chlorination of a saturated carbon; -31.5
- C=C(C=COC)C(C)C + Br ⇌ COC=CC(CBr)C(C)C: addition of hydrogen bromide to the C=C bond; -13.5
- C=C(C=COC)C(C)C + [H][H] ⇌ C=C(CCOC)C(C)C: hydrogenation of the C=C bond; -21.9
- C=C(C=COC)C(C)C + C=C ⇌ COC1C=C(C(C)C)CCC1: Diels-Alder reaction with ethylene; -38.4
- C=C(C=COC)C(C)C + C=CC=C ⇌ COC=CC1(C(C)C)CC=CCC1: Diels-Alder reaction with 1,3-butadiene; -33.9
- C1NC2CCSCC2O1 + OO ⇌ O=S1CCC2NCOC2C1 + O: oxidation of the sulfur atom with hydrogen peroxide; -50.8
- C1NC2CCSCC2O1 + ClCl ⇌ ClC12CCSCC1OCN2 + Cl: chlorination of a saturated carbon; -33.3
- C1NC2CCSCC2O1 + ClCl ⇌ ClC1NC2CCSCC2O1 + Cl: chlorination of a saturated carbon; -34.4
- CC#CBr + [H][H] ⇌ CC=CBr: hydrogenation of the C#C bond to C=C; -47.3
- CC#CBr + Cl ⇌ CC#CCl + Br: exchange of bromine for chlorine; 1.7
- CC#CBr + ClCl ⇌ ClCC#CBr + Cl: chlorination of a saturated carbon; -23.3
- CC#CBr + C ⇌ C#CBr + CC: exchange of groups with methane; 7.8
- BrC1CC1C1CO1 + [H][H] ⇌ CC(Br)CC1CO1: opening of the three-membered ring with hydrogen; -39.7
- BrC1CC1C1CO1 + Cl ⇌ ClC1CC1C1CO1 + Br: exchange of bromine for chlorine; 1.7
- BrC1CC1C1CO1 ⇌ C1=CC1C1CO1 + Br: loss of hydrogen bromide; 40.2
- BrC1CC1C1CO1 ⇌ C1=C(C2CO2)C1 + Br: loss of hydrogen bromide; 39.8
- BrC1CC1C1CO1 + ClCl ⇌ ClC1(Br)CC1C1CO1 + Cl: chlorination of a saturated carbon; -24.4
- BrC1CC1C1CO1 + O ⇌ OCC(O)C1CC1Br: opening of the epoxide with water; -22.9
- BrC1CC1C1CO1 + [H][H] ⇌ BrCCCC1CO1: opening of the three-membered ring with hydrogen; -37.1
- BrC1CC1C1CO1 + N ⇌ NC1CC1C1CO1 + Br: exchange of bromine for amino; 2.0
- COCC(C)C(N)=O + ClCl ⇌ COC(Cl)C(C)C(N)=O + Cl: chlorination of a saturated carbon; -33.4
- COCC(C)C(N)=O + C ⇌ CC + COCCC(N)=O: exchange of groups with methane; 4.0
- COCC(C)C(N)=O + ClCl ⇌ CC(COCCl)C(N)=O + Cl: chlorination of a saturated carbon; -31.6
- COCC(C)C(N)=O + O ⇌ COCC(C)C(=O)O + N: hydrolysis of the C(=O)-N bond; 2.4
- COCC(C)C(N)=O + C ⇌ CCC(N)=O + CCOC: exchange of groups with methane; 5.2
- NC1CC2CCCC1C2 + ClCl ⇌ NC1CC2CCCC1C2Cl + Cl: chlorination of a saturated carbon; -32.0
- NC1CC2CCCC1C2 + ClCl ⇌ NC1CC2CC(Cl)CC1C2 + Cl: chlorination of a saturated carbon; -32.2